Conformers (calculated, gas phase, atoms numbered as in the SMILES, hydrogens last, machine-learned potential, ±0.4 kJ/mol):

**COC(=O)N1CCN(Br)CC1**

| conformer | shape | relative energy (kJ/mol) |
| --- | --- | --- |
| 1 | C1-O2-C3-O4 1°; O2-C3-N5-C6 -172° | 0.00 |
| 2 | C1-O2-C3-O4 -1°; O2-C3-N5-C6 168° | 0.32 |
| 3 | C1-O2-C3-O4 -1°; O2-C3-N5-C6 171° | 5.59 |
| 4 | C1-O2-C3-O4 1°; O2-C3-N5-C6 -16° | 6.12 |
| 5 | C1-O2-C3-O4 1°; O2-C3-N5-C6 -173° | 27.82 |

**CN(C)C[C@H](F)c1cccs1**

| conformer | shape | relative energy (kJ/mol) |
| --- | --- | --- |
| 1 | C1-N2-C4-C5 74°; N2-C4-C5-F6 -75°; C4-C5-C7-C8 -116° | 0.00 |
| 2 | C1-N2-C4-C5 -92°; N2-C4-C5-F6 -171°; C4-C5-C7-C8 -109° | 1.05 |
| 3 | C1-N2-C4-C5 79°; N2-C4-C5-F6 -175°; C4-C5-C7-C8 -135° | 1.53 |
| 4 | C1-N2-C4-C5 -74°; N2-C4-C5-F6 -62°; C4-C5-C7-C8 -123° | 3.36 |
| 5 | C1-N2-C4-C5 176°; N2-C4-C5-F6 77°; C4-C5-C7-C8 -8° | 5.44 |

**CCC(=O)O/N=C\c1ccc(Cl)cc1**

| conformer | shape | relative energy (kJ/mol) |
| --- | --- | --- |
| 1 | C1-C2-C3-O4 1°; C2-C3-O5-N6 -1°; C3-O5-N6-C7 178°; N6-C7-C8-C9 2° | 0.00 |
| 2 | C1-C2-C3-O4 -1°; C2-C3-O5-N6 -180°; C3-O5-N6-C7 -178°; N6-C7-C8-C9 -4° | 4.15 |
| 3 | C1-C2-C3-O4 98°; C2-C3-O5-N6 -1°; C3-O5-N6-C7 -178°; N6-C7-C8-C9 -1° | 4.36 |

**C=C(C)c1cnc(NC(C)=O)c(C(=C)[Si](C)(C)C)n1**

| conformer | shape | relative energy (kJ/mol) |
| --- | --- | --- |
| 1 | C1-C2-C4-C5 180°; N6-C7-N8-C9 130°; C7-N8-C9-C10 -176°; C7-C12-C13-C14 -54°; C12-C13-Si15-C16 -148° | 0.00 |
| 2 | C1-C2-C4-C5 175°; N6-C7-N8-C9 -3°; C7-N8-C9-C10 -3°; C7-C12-C13-C14 -57°; C12-C13-Si15-C16 -45° | 0.69 |
| 3 | C1-C2-C4-C5 -23°; N6-C7-N8-C9 -128°; C7-N8-C9-C10 169°; C7-C12-C13-C14 56°; C12-C13-Si15-C16 146° | 1.82 |
| 4 | C1-C2-C4-C5 -25°; N6-C7-N8-C9 15°; C7-N8-C9-C10 -1°; C7-C12-C13-C14 -77°; C12-C13-Si15-C16 -56° | 3.41 |

**C#CC[C@H](N)[SiH3]**

| conformer | shape | relative energy (kJ/mol) |
| --- | --- | --- |
| 1 | C2-C3-C4-N5 -56°; C3-C4-N5-H11 56° | 0.00 |
| 2 | C2-C3-C4-N5 62°; C3-C4-N5-H11 -59° | 0.72 |
| 3 | C2-C3-C4-N5 64°; C3-C4-N5-H11 -65° | 4.45 |
| 4 | C2-C3-C4-N5 -172°; C3-C4-N5-H11 -61° | 5.00 |
| 5 | C2-C3-C4-N5 -64°; C3-C4-N5-H11 171° | 12.27 |

**C=C[C@H](S/C=C/[Si](C)(C)C)B(O)O**

| conformer | shape | relative energy (kJ/mol) |
| --- | --- | --- |
| 1 | C1-C2-C3-S4 -115°; C2-C3-S4-C5 68°; C3-S4-C5-C6 -174°; C5-C6-Si7-C8 -118°; C2-C3-B11-O12 -20° | 0.00 |
| 2 | C1-C2-C3-S4 -122°; C2-C3-S4-C5 55°; C3-S4-C5-C6 167°; C5-C6-Si7-C8 0°; C2-C3-B11-O12 -96° | 0.18 |
| 3 | C1-C2-C3-S4 -129°; C2-C3-S4-C5 70°; C3-S4-C5-C6 -172°; C5-C6-Si7-C8 -120°; C2-C3-B11-O12 -26° | 1.88 |